# Vibrations (calculated, isolated molecules, harmonic)

## N#Cc1ccc(/C=C\N=[N+]=[N-])cc1, C9H6N4

Vibrational wavenumbers, cm⁻¹: 26, 81, 87, 93, 146, 216, 220, 280, 384, 403, 408, 516, 540, 547, 572, 602, 648, 694, 726, 758, 768, 832, 852, 865, 949, 979, 996, 1028, 1040, 1137, 1197, 1218, 1230, 1263, 1307, 1325, 1352, 1436, 1453, 1547, 1598, 1656, 1683, 2185, 2279, 3166, 3184, 3187, 3205, 3211, 3240
Zero-point energy: 3.677 eV
Entropy at 298.15 K (vibrations below 60 cm^-1 counted as 60): 439.7 J/(mol K)
Rotational constants (GHz): 2.535, 0.330, 0.292

## [N-]=[N+]=N/C=C/B(O)O, C2H4BN3O2

Vibrational wavenumbers, cm⁻¹: 51, 94, 143, 201, 221, 330, 428, 505, 511, 547, 559, 656, 668, 845, 854, 982, 1010, 1034, 1046, 1239, 1297, 1348, 1406, 1422, 1664, 2183, 3154, 3162, 3864, 3898
Zero-point energy: 2.190 eV
Entropy at 298.15 K (vibrations below 60 cm^-1 counted as 60): 375.2 J/(mol K)
Rotational constants (GHz): 7.784, 0.786, 0.714

## [N-]=[N+]=N/C=C\B(O)O, C2H4BN3O2

Vibrational wavenumbers, cm⁻¹: 32, 83, 104, 213, 299, 306, 430, 503, 549, 587, 610, 672, 701, 777, 793, 978, 1010, 1015, 1038, 1242, 1305, 1326, 1432, 1468, 1659, 2182, 3134, 3157, 3853, 3901
Zero-point energy: 2.192 eV
Entropy at 298.15 K (vibrations below 60 cm^-1 counted as 60): 374.9 J/(mol K)
Rotational constants (GHz): 7.034, 0.925, 0.817

## [N-]=[N+]=N/C=C/Br, C2H2BrN3

Vibrational wavenumbers, cm⁻¹: 91, 115, 227, 297, 332, 534, 658, 780, 784, 924, 1045, 1225, 1310, 1334, 1661, 2187, 3179, 3235
Zero-point energy: 1.235 eV
Entropy at 298.15 K (vibrations below 60 cm^-1 counted as 60): 342.5 J/(mol K)
Rotational constants (GHz): 21.508, 0.688, 0.666

## [N-]=[N+]=N/C=C/C(F)(F)F, C3H2F3N3

Vibrational wavenumbers, cm⁻¹: 46, 108, 120, 190, 250, 337, 417, 420, 544, 556, 583, 674, 696, 839, 884, 960, 1053, 1178, 1180, 1284, 1296, 1340, 1386, 1722, 2191, 3185, 3223
Zero-point energy: 1.653 eV
Entropy at 298.15 K (vibrations below 60 cm^-1 counted as 60): 380.2 J/(mol K)
Rotational constants (GHz): 4.907, 0.664, 0.651

## [N-]=[N+]=N/C=C\C(F)F, C3H3F2N3

Vibrational wavenumbers, cm⁻¹: 36, 82, 120, 227, 252, 426, 534, 540, 564, 619, 702, 764, 956, 963, 1087, 1124, 1158, 1239, 1314, 1369, 1384, 1468, 1709, 2193, 3136, 3175, 3222
Zero-point energy: 1.882 eV
Entropy at 298.15 K (vibrations below 60 cm^-1 counted as 60): 368.1 J/(mol K)
Rotational constants (GHz): 6.257, 0.842, 0.829